Bond lengths and angles, calculated (isolated molecules, atoms numbered as in the SMILES, hydrogens last)

CC(C)c1ncc(C=O)c(/C=N\O)c1S:

| bond | length (Å) |
| --- | --- |
| C1-C2 | 1.531 |
| C2-C3 | 1.523 |
| C2-C4 | 1.509 |
| C4:N5 | 1.331 |
| N5:C6 | 1.332 |
| C6:C7 | 1.387 |
| C7-C8 | 1.474 |
| C8=O9 | 1.210 |
| C7:C10 | 1.403 |
| C10-C11 | 1.483 |
| C11=N12 | 1.277 |
| N12-O13 | 1.399 |
| C10:C14 | 1.396 |
| C14-S15 | 1.761 |
| C14:C4 | 1.416 |

| angle | value (degrees) |
| --- | --- |
| C1-C2-C3 | 111.0 |
| C1-C2-C4 | 108.7 |
| C3-C2-C4 | 112.2 |
| C2-C4-N5 | 116.4 |
| C2-C4-C14 | 121.1 |
| N5-C4-C14 | 122.4 |
| C4-N5-C6 | 118.3 |
| N5-C6-C7 | 123.7 |
| C6-C7-C8 | 117.8 |
| C6-C7-C10 | 118.9 |
| C8-C7-C10 | 123.3 |
| C7-C8-O9 | 125.1 |
| C7-C10-C11 | 120.4 |
| C7-C10-C14 | 117.6 |

Cc1ccc(C/C(O)=C/c2ccncc2)cc1:

| bond | length (Å) |
| --- | --- |
| C1-C2 | 1.502 |
| C2:C3 | 1.399 |
| C3:C4 | 1.385 |
| C4:C5 | 1.398 |
| C5-C6 | 1.510 |
| C6-C7 | 1.502 |
| C7-O8 | 1.361 |
| C7=C9 | 1.343 |
| C9-C10 | 1.459 |
| C10:C11 | 1.399 |
| C11:C12 | 1.386 |
| C12:N13 | 1.336 |
| N13:C14 | 1.336 |
| C14:C15 | 1.389 |
| C5:C16 | 1.390 |
| C16:C17 | 1.395 |
| C17:C2 | 1.390 |
| C15:C10 | 1.400 |

| angle | value (degrees) |
| --- | --- |
| C1-C2-C3 | 120.6 |
| C1-C2-C17 | 121.3 |
| C3-C2-C17 | 118.1 |
| C2-C3-C4 | 121.1 |
| C3-C4-C5 | 120.7 |
| C4-C5-C6 | 120.4 |
| C4-C5-C16 | 118.4 |
| C6-C5-C16 | 121.2 |
| C5-C6-C7 | 111.8 |
| C6-C7-O8 | 115.3 |
| C6-C7-C9 | 123.0 |
| O8-C7-C9 | 121.7 |
| C7-C9-C10 | 129.0 |
| C9-C10-C11 | 118.4 |

Cc1ccc(C/C(O)=C\c2ccncc2)cc1:

| bond | length (Å) |
| --- | --- |
| C1-C2 | 1.502 |
| C2:C3 | 1.390 |
| C3:C4 | 1.395 |
| C4:C5 | 1.391 |
| C5-C6 | 1.510 |
| C6-C7 | 1.505 |
| C7-O8 | 1.364 |
| C7=C9 | 1.341 |
| C9-C10 | 1.463 |
| C10:C11 | 1.398 |
| C11:C12 | 1.387 |
| C12:N13 | 1.337 |
| N13:C14 | 1.335 |
| C14:C15 | 1.389 |
| C5:C16 | 1.398 |
| C16:C17 | 1.385 |
| C17:C2 | 1.399 |
| C15:C10 | 1.397 |

| angle | value (degrees) |
| --- | --- |
| C1-C2-C3 | 121.4 |
| C1-C2-C17 | 120.5 |
| C3-C2-C17 | 118.1 |
| C2-C3-C4 | 120.9 |
| C3-C4-C5 | 120.8 |
| C4-C5-C6 | 121.4 |
| C4-C5-C16 | 118.4 |
| C6-C5-C16 | 120.1 |
| C5-C6-C7 | 111.2 |
| C6-C7-O8 | 115.4 |
| C6-C7-C9 | 127.0 |
| O8-C7-C9 | 117.6 |
| C7-C9-C10 | 126.6 |
| C9-C10-C11 | 119.8 |

C=CO[C@H](/C=C/c1ccc(Cl)cc1)[S@](C)=O:

| bond | length (Å) |
| --- | --- |
| C1=C2 | 1.327 |
| C2-O3 | 1.375 |
| O3-C4 | 1.394 |
| C4-C5 | 1.488 |
| C5=C6 | 1.337 |
| C6-C7 | 1.466 |
| C7:C8 | 1.397 |
| C8:C9 | 1.389 |
| C9:C10 | 1.387 |
| C10-Cl11 | 1.729 |
| C10:C12 | 1.391 |
| C12:C13 | 1.386 |
| C4-S14 | 1.863 |
| S14-C15 | 1.792 |
| S14=O16 | 1.484 |
| C13:C7 | 1.400 |

| angle | value (degrees) |
| --- | --- |
| C1-C2-O3 | 120.4 |
| C2-O3-C4 | 116.3 |
| O3-C4-C5 | 111.1 |
| O3-C4-S14 | 112.8 |
| C5-C4-S14 | 108.7 |
| C4-C5-C6 | 123.7 |
| C5-C6-C7 | 126.1 |
| C6-C7-C8 | 118.6 |
| C6-C7-C13 | 123.3 |
| C8-C7-C13 | 118.2 |
| C7-C8-C9 | 121.5 |
| C8-C9-C10 | 119.0 |
| C9-C10-Cl11 | 119.7 |
| C9-C10-C12 | 120.9 |